# Bond strengths, calculated (gas phase, 298.15 K, machine-learned potential, ±2 kJ/mol)

## CC(=O)OC(O)Cc1ccncc1

{"bond": "C-C", "radicals_formed": "methyl radical, [CH3] + O=[C]OC(O)Cc1ccncc1", "bond_dissociation_enthalpy_kj_per_mol": 400.2}
{"bond": "C-O", "radicals_formed": "acetyl radical, C[C]=O + [O]C(O)Cc1ccncc1", "bond_dissociation_enthalpy_kj_per_mol": 421.0}
{"bond": "C-O", "radicals_formed": "CC([O])=O + O[CH]Cc1ccncc1", "bond_dissociation_enthalpy_kj_per_mol": 395.0}
{"bond": "C-O", "radicals_formed": "CC(=O)O[CH]Cc1ccncc1 + hydroxyl radical, [OH]", "bond_dissociation_enthalpy_kj_per_mol": 429.8}
{"bond": "C-C", "radicals_formed": "CC(=O)O[CH]O + [CH2]c1ccncc1", "bond_dissociation_enthalpy_kj_per_mol": 335.5}
{"bond": "C-C", "radicals_formed": "[CH2]C(O)OC(C)=O + [c]1ccncc1", "bond_dissociation_enthalpy_kj_per_mol": 438.4}
{"bond": "C-H", "radicals_formed": "[CH2]C(=O)OC(O)Cc1ccncc1 + hydrogen atom, [H]", "bond_dissociation_enthalpy_kj_per_mol": 413.2}
{"bond": "C-H", "radicals_formed": "CC(=O)O[C](O)Cc1ccncc1 + hydrogen atom, [H]", "bond_dissociation_enthalpy_kj_per_mol": 408.0}
{"bond": "O-H", "radicals_formed": "CC(=O)OC([O])Cc1ccncc1 + hydrogen atom, [H]", "bond_dissociation_enthalpy_kj_per_mol": 455.1}
{"bond": "C-H", "radicals_formed": "CC(=O)OC(O)[CH]c1ccncc1 + hydrogen atom, [H]", "bond_dissociation_enthalpy_kj_per_mol": 386.1}
{"bond": "C-H", "radicals_formed": "CC(=O)OC(O)Cc1[c]cncc1 + hydrogen atom, [H]", "bond_dissociation_enthalpy_kj_per_mol": 473.2}
{"bond": "C-H", "radicals_formed": "CC(=O)OC(O)Cc1c[c]ncc1 + hydrogen atom, [H]", "bond_dissociation_enthalpy_kj_per_mol": 449.3}

## CC(=O)OCC(N)O

{"bond": "C-C", "radicals_formed": "methyl radical, [CH3] + NC(O)CO[C]=O", "bond_dissociation_enthalpy_kj_per_mol": 399.4}
{"bond": "C-O", "radicals_formed": "acetyl radical, C[C]=O + NC(O)C[O]", "bond_dissociation_enthalpy_kj_per_mol": 416.1}
{"bond": "C-O", "radicals_formed": "CC([O])=O + [CH2]C(N)O", "bond_dissociation_enthalpy_kj_per_mol": 378.9}
{"bond": "C-C", "radicals_formed": "[CH2]OC(C)=O + N[CH]O", "bond_dissociation_enthalpy_kj_per_mol": 365.8}
{"bond": "C-N", "radicals_formed": "CC(=O)OC[CH]O + amino radical, [NH2]", "bond_dissociation_enthalpy_kj_per_mol": 355.3}
{"bond": "C-O", "radicals_formed": "CC(=O)OC[CH]N + hydroxyl radical, [OH]", "bond_dissociation_enthalpy_kj_per_mol": 385.0}
{"bond": "C-H", "radicals_formed": "[CH2]C(=O)OCC(N)O + hydrogen atom, [H]", "bond_dissociation_enthalpy_kj_per_mol": 412.5}
{"bond": "C-H", "radicals_formed": "CC(=O)O[CH]C(N)O + hydrogen atom, [H]", "bond_dissociation_enthalpy_kj_per_mol": 423.2}
{"bond": "C-H", "radicals_formed": "CC(=O)OC[C](N)O + hydrogen atom, [H]", "bond_dissociation_enthalpy_kj_per_mol": 381.8}
{"bond": "N-H", "radicals_formed": "CC(=O)OCC([NH])O + hydrogen atom, [H]", "bond_dissociation_enthalpy_kj_per_mol": 428.8}
{"bond": "O-H", "radicals_formed": "CC(=O)OCC(N)[O] + hydrogen atom, [H]", "bond_dissociation_enthalpy_kj_per_mol": 452.2}